Conformers (calculated, gas phase, atoms numbered as in the SMILES, hydrogens last, ±0.1 kcal/mol)

O[C@]1(/N=N/c2nnon2)CC[C@H](F)C1

conformer,shape,energy above the lowest (kcal/mol)
1,H15-O1-C2-N3 1°; O1-C2-N3-N4 0°; N3-N4-C5-N6 0°; hydrogen bond O1-H···N4 1.94 Å,0.00
2,H15-O1-C2-N3 4°; O1-C2-N3-N4 -2°; N3-N4-C5-N6 -159°; hydrogen bond O1-H···N4 1.94 Å,1.13
3,H15-O1-C2-N3 44°; O1-C2-N3-N4 149°; N3-N4-C5-N6 2°,1.81
4,H15-O1-C2-N3 14°; O1-C2-N3-N4 -8°; N3-N4-C5-N6 153°; hydrogen bond O1-H···N4 1.96 Å,2.66

OC1(O)CCc2ccccc2C1

conformer,shape,energy above the lowest (kcal/mol)
1,H13-O1-C2-O3 -62°; O1-C2-O3-H14 -56°,0.00
2,H13-O1-C2-O3 67°; O1-C2-O3-H14 -80°,3.12

O[C@]1(OC(F)(F)F)CCSCN1

conformer,shape,energy above the lowest (kcal/mol)
1,H13-O1-C2-O3 -74°; O1-C2-O3-C4 73°; C2-O3-C4-F5 -41°; O1 on C2 axial; O3 on C2 equatorial,0.00
2,H13-O1-C2-O3 -80°; O1-C2-O3-C4 28°; C2-O3-C4-F5 -77°; O1 on C2 axial; O3 on C2 equatorial,0.83
3,H13-O1-C2-O3 -67°; O1-C2-O3-C4 -160°; C2-O3-C4-F5 -45°; O1 on C2 axial; O3 on C2 equatorial,1.97
4,H13-O1-C2-O3 -161°; O1-C2-O3-C4 43°; C2-O3-C4-F5 161°; O1 on C2 equatorial; O3 on C2 axial,3.17
5,H13-O1-C2-O3 71°; O1-C2-O3-C4 32°; C2-O3-C4-F5 48°; O1 on C2 axial; O3 on C2 equatorial,3.66

O[C@]1(OC(F)(F)F)OCC[C@]23S[C@@H]2CCC[C@@H]13

conformer,shape,energy above the lowest (kcal/mol)
1,H18-O1-C2-O3 77°; O1-C2-O3-C4 -76°; C2-O3-C4-F5 160°,0.00
2,H18-O1-C2-O3 68°; O1-C2-O3-C4 -81°; C2-O3-C4-F5 41°,1.77
3,H18-O1-C2-O3 64°; O1-C2-O3-C4 31°; C2-O3-C4-F5 168°,2.59
4,H18-O1-C2-O3 55°; O1-C2-O3-C4 80°; C2-O3-C4-F5 80°,3.15

O[C@]1(S)CC[C@H](CN[C@H]2CCCNC2)C1

conformer,shape,energy above the lowest (kcal/mol)
1,H16-O1-C2-S3 -54°; O1-C2-S3-H17 -56°; C5-C6-C7-N8 62°; C6-C7-N8-C9 -179°; C7-N8-C9-C10 159°; N8 on C9 equatorial,0.00
2,H16-O1-C2-S3 52°; O1-C2-S3-H17 59°; C5-C6-C7-N8 61°; C6-C7-N8-C9 179°; C7-N8-C9-C10 158°; N8 on C9 equatorial,0.17
3,H16-O1-C2-S3 49°; O1-C2-S3-H17 58°; C5-C6-C7-N8 -179°; C6-C7-N8-C9 -174°; C7-N8-C9-C10 163°; N8 on C9 equatorial,0.55
4,H16-O1-C2-S3 -53°; O1-C2-S3-H17 -58°; C5-C6-C7-N8 179°; C6-C7-N8-C9 173°; C7-N8-C9-C10 160°; N8 on C9 equatorial,1.17
5,H16-O1-C2-S3 48°; O1-C2-S3-H17 63°; C5-C6-C7-N8 59°; C6-C7-N8-C9 64°; C7-N8-C9-C10 54°; N8 on C9 equatorial,1.61

O[C@]1(S)CC[C@H](CN[C@@H]2CCCNC2)C1

conformer,shape,energy above the lowest (kcal/mol)
1,H16-O1-C2-S3 47°; O1-C2-S3-H17 63°; C5-C6-C7-N8 64°; C6-C7-N8-C9 173°; C7-N8-C9-C10 -165°; N8 on C9 equatorial,0.00
2,H16-O1-C2-S3 -51°; O1-C2-S3-H17 -58°; C5-C6-C7-N8 179°; C6-C7-N8-C9 -51°; C7-N8-C9-C10 -61°; N8 on C9 equatorial,1.36
3,H16-O1-C2-S3 -45°; O1-C2-S3-H17 -60°; C5-C6-C7-N8 -54°; C6-C7-N8-C9 -172°; C7-N8-C9-C10 -68°; N8 on C9 equatorial; hydrogen bond N8-H···O1 2.20 Å,1.87
4,H16-O1-C2-S3 -54°; O1-C2-S3-H17 -57°; C5-C6-C7-N8 178°; C6-C7-N8-C9 172°; C7-N8-C9-C10 51°; N8 on C9 equatorial,1.91
5,H16-O1-C2-S3 -46°; O1-C2-S3-H17 -65°; C5-C6-C7-N8 65°; C6-C7-N8-C9 -175°; C7-N8-C9-C10 71°; N8 on C9 equatorial,1.97